**Molecules in contact (computed, gas phase, best geometry found, against the relaxed molecules far apart, machine-learned potential, ±0.004 eV)**

| pair | interaction energy (eV) | closest contact |
| --- | --- | --- |
| CC[C@@H](Cl)CN with COC | -0.159 | H···O 2.19 Å |